# Vibrations, calculated (gas phase, harmonic)

## Cc1ccc(C[SiH2]CC#N)cc1, C10H13NSi

Frequencies (harmonic, cm-1): 28, 32, 58, 63, 80, 127, 158, 227, 287, 334, 364, 377, 414, 441, 468, 502, 537, 618, 650, 657, 704, 734, 769, 776, 832, 836, 851, 857, 901, 956, 964, 965, 988, 1007, 1040, 1065, 1108, 1144, 1177, 1192, 1192, 1206, 1236, 1251, 1321, 1349, 1418, 1440, 1444, 1453, 1497, 1502, 1554, 1620, 1664, 2250, 2256, 2286, 3039, 3044, 3060, 3098, 3105, 3116, 3127, 3162, 3169, 3180, 3185
Zero-point energy: 523 kJ/mol
Entropy at 298.15 K (vibrations below 60 cm^-1 counted as 60): 479.8 J/(mol K)
Rotational constants (GHz): 1.413, 0.494, 0.418

## Cc1ccc(C[SiH2]CC(=O)O)cc1, C10H14O2Si

Frequencies (harmonic, cm-1): 25, 28, 43, 55, 68, 87, 126, 167, 219, 289, 332, 377, 414, 426, 444, 496, 531, 557, 608, 640, 650, 669, 683, 718, 754, 772, 816, 837, 847, 854, 861, 899, 926, 960, 965, 992, 1006, 1041, 1065, 1095, 1111, 1145, 1173, 1191, 1206, 1234, 1236, 1250, 1322, 1350, 1373, 1418, 1445, 1450, 1460, 1496, 1502, 1554, 1620, 1664, 1792, 2240, 2250, 3038, 3042, 3074, 3098, 3104, 3125, 3144, 3162, 3168, 3179, 3186, 3768
Zero-point energy: 568 kJ/mol
Entropy at 298.15 K (vibrations below 60 cm^-1 counted as 60): 502.0 J/(mol K)
Rotational constants (GHz): 1.392, 0.360, 0.316

## Cc1ccc(C[SiH2]CO)cc1, C9H14OSi

Frequencies (harmonic, cm-1): 5, 29, 54, 73, 97, 143, 189, 254, 283, 299, 339, 377, 413, 447, 500, 538, 619, 650, 660, 704, 728, 768, 774, 835, 848, 851, 856, 910, 958, 962, 983, 1005, 1040, 1041, 1064, 1108, 1143, 1185, 1194, 1204, 1236, 1240, 1250, 1321, 1347, 1383, 1417, 1444, 1453, 1488, 1496, 1502, 1553, 1620, 1664, 2233, 2240, 3002, 3038, 3045, 3047, 3099, 3104, 3125, 3162, 3166, 3179, 3185, 3844
Zero-point energy: 538 kJ/mol
Entropy at 298.15 K (vibrations below 60 cm^-1 counted as 60): 469.4 J/(mol K)
Rotational constants (GHz): 1.846, 0.523, 0.459

## Cc1ccc(C[SiH2]Cl)cc1, C8H11ClSi

Frequencies (harmonic, cm-1): 26, 40, 48, 52, 142, 170, 282, 322, 378, 412, 471, 492, 513, 556, 651, 686, 708, 740, 759, 829, 839, 848, 860, 876, 960, 973, 982, 1007, 1040, 1065, 1102, 1140, 1182, 1204, 1234, 1249, 1321, 1347, 1418, 1444, 1452, 1497, 1502, 1553, 1621, 1664, 2271, 2279, 3038, 3050, 3105, 3106, 3128, 3164, 3165, 3180, 3183
Zero-point energy: 433 kJ/mol
Entropy at 298.15 K (vibrations below 60 cm^-1 counted as 60): 443.3 J/(mol K)
Rotational constants (GHz): 3.628, 0.361, 0.350